Conformers of COC(=O)C(C[Si](C)(C)C)(OC)OC (computed, gas phase, atoms numbered as in the SMILES, hydrogens last, ±0.4 kJ/mol)

conformer	shape	ΔE (kJ/mol)
1	C1-O2-C3-O4 -2°; O2-C3-C5-C6 71°; C3-C5-C6-Si7 53°; C5-C6-Si7-C8 -74°; C3-C5-O11-C12 175°	0.00
2	C1-O2-C3-O4 0°; O2-C3-C5-C6 -63°; C3-C5-C6-Si7 -58°; C5-C6-Si7-C8 -175°; C3-C5-O11-C12 57°	2.31
3	C1-O2-C3-O4 2°; O2-C3-C5-C6 -95°; C3-C5-C6-Si7 59°; C5-C6-Si7-C8 -79°; C3-C5-O11-C12 174°	7.36
4	C1-O2-C3-O4 -1°; O2-C3-C5-C6 -137°; C3-C5-C6-Si7 74°; C5-C6-Si7-C8 -42°; C3-C5-O11-C12 71°	8.92
5	C1-O2-C3-O4 0°; O2-C3-C5-C6 78°; C3-C5-C6-Si7 134°; C5-C6-Si7-C8 -72°; C3-C5-O11-C12 63°	11.02